Computed tautomeric equilibria (gas phase, 298.15 K, ±2 kJ/mol)

tautomer A,tautomer B,ΔH (A to B) (kJ/mol),ΔG (A to B) (kJ/mol)
CC=CC(=O)C=CCOC(C)=O,C=CCC(=O)C=CCOC(C)=O,17.6,17.7
C=CC=C(O)C=CCOC(=C)O,C=CCC(=O)C=CCOC(C)=O,-126.7,-131.1
C=C(O)OCC=CC(=O)C=CC,C=CCC(=O)C=CCOC(C)=O,-91.8,-94.3
C=CCC(=O)C=CCOC(=C)O,C=CCC(=O)C=CCOC(C)=O,-109.5,-113.7
CC(CCC#N)=[N+]([O-])O,CC(CCC#N)[N+](=O)[O-],-41.9,-40.2
O=C1C=Cc2cccc(C(F)(F)F)c2C1,Oc1ccc2cccc(C(F)(F)F)c2c1,-42.3,-39.6
CSSC=C(N)O,CSSCC(N)=O,-71.2,-72.0
CSSCC(=N)O,CSSCC(N)=O,-50.4,-52.4
C=CC=C(C(O)=S)c1ccc(F)cc1,C=CC=C(C(=O)S)c1ccc(F)cc1,-15.5,-16.9
CC(C)(C)C1=CSCC1=O,CC(C)(C)c1cscc1O,5.9,7.1
CC(=O)N=c1cc(C(F)(F)F)[nH]o1,CC(=O)Nc1cc(C(F)(F)F)no1,-94.3,-96.5
C=C(O)N=c1cc(C(F)(F)F)[nH]o1,CC(=O)Nc1cc(C(F)(F)F)no1,-171.0,-174.9
CC(=O)N=C1CC(C(F)(F)F)=NO1,CC(=O)Nc1cc(C(F)(F)F)no1,-67.6,-70.1
C=C(O)N=C1CC(C(F)(F)F)=NO1,CC(=O)Nc1cc(C(F)(F)F)no1,-144.1,-147.0
CP(C)N=C(O)O,CP(C)NC(=O)O,-71.8,-71.6
C#CC1=CC=CNC1=C1C=CC(=N)C=C1,C#Cc1cccnc1-c1ccc(N)cc1,-149.1,-148.8
C#Cc1cccnc1C1C=CC(=N)C=C1,C#Cc1cccnc1-c1ccc(N)cc1,-112.8,-112.5
OCCc1c[nH]nn1,OCCc1cn[nH]n1,-11.6,-11.8
OCCc1cnn[nH]1,OCCc1cn[nH]n1,-12.5,-11.3
N#CN1CCC(C(=N)O)CC1,N#CN1CCC(C(N)=O)CC1,-48.7,-51.7
N#CN1CCC(=C(N)O)CC1,N#CN1CCC(C(N)=O)CC1,-96.9,-99.4